## Calculated deprotonation enthalpies (gas phase, 298.15 K, machine-learned potential, ±0.5 kcal/mol)

### CC(C)c1ccc(O)s1

| ion formed | atom | deprotonation enthalpy (kcal/mol) |
| --- | --- | --- |
| CC(C)c1ccc([O-])s1 | O | 337.8 |

### CC(C)c1ccc(S(C)(=O)=O)s1

| ion formed | atom | deprotonation enthalpy (kcal/mol) |
| --- | --- | --- |
| [CH2-]S(=O)(=O)c1ccc(C(C)C)s1 | C | 362.6 |